**Conformers, computed (isolated molecules, atoms numbered as in the SMILES, hydrogens last, ±0.1 kcal/mol)**

**CC(C)C(=O)CCC(=O)Cl**

| conformer | shape | relative energy (kcal/mol) |
| --- | --- | --- |
| 1 | C1-C2-C4-O5 -92°; C2-C4-C6-C7 -162°; C4-C6-C7-C8 69°; C6-C7-C8-O9 6° | 0.00 |
| 2 | C1-C2-C4-O5 4°; C2-C4-C6-C7 152°; C4-C6-C7-C8 -67°; C6-C7-C8-O9 0° | 0.37 |
| 3 | C1-C2-C4-O5 -136°; C2-C4-C6-C7 164°; C4-C6-C7-C8 -68°; C6-C7-C8-O9 -6° | 0.86 |
| 4 | C1-C2-C4-O5 91°; C2-C4-C6-C7 172°; C4-C6-C7-C8 178°; C6-C7-C8-O9 -2° | 1.17 |

**CC(C)C(=O)CCC(=O)c1ccc(C#N)cc1**

| conformer | shape | relative energy (kcal/mol) |
| --- | --- | --- |
| 1 | C1-C2-C4-O5 -94°; C2-C4-C6-C7 -162°; C4-C6-C7-C8 67°; C6-C7-C8-O9 11°; C7-C8-C10-C11 -4° | 0.00 |
| 2 | C1-C2-C4-O5 -119°; C2-C4-C6-C7 150°; C4-C6-C7-C8 -66°; C6-C7-C8-O9 -2°; C7-C8-C10-C11 -1° | 0.26 |
| 3 | C1-C2-C4-O5 -29°; C2-C4-C6-C7 165°; C4-C6-C7-C8 -63°; C6-C7-C8-O9 -35°; C7-C8-C10-C11 -30° | 0.70 |
| 4 | C1-C2-C4-O5 100°; C2-C4-C6-C7 161°; C4-C6-C7-C8 -68°; C6-C7-C8-O9 -6°; C7-C8-C10-C11 -178° | 0.84 |
| 5 | C1-C2-C4-O5 -29°; C2-C4-C6-C7 172°; C4-C6-C7-C8 -179°; C6-C7-C8-O9 0°; C7-C8-C10-C11 -179° | 1.30 |

**CC(C)C(=O)CCC(=O)c1ccc(N)cc1**

| conformer | shape | relative energy (kcal/mol) |
| --- | --- | --- |
| 1 | C1-C2-C4-O5 97°; C2-C4-C6-C7 159°; C4-C6-C7-C8 -69°; C6-C7-C8-O9 -6°; C7-C8-C10-C11 -180° | 0.00 |
| 2 | C1-C2-C4-O5 26°; C2-C4-C6-C7 -159°; C4-C6-C7-C8 69°; C6-C7-C8-O9 6°; C7-C8-C10-C11 179° | 0.09 |
| 3 | C1-C2-C4-O5 10°; C2-C4-C6-C7 143°; C4-C6-C7-C8 -64°; C6-C7-C8-O9 0°; C7-C8-C10-C11 -2° | 0.09 |
| 4 | C1-C2-C4-O5 -133°; C2-C4-C6-C7 157°; C4-C6-C7-C8 -68°; C6-C7-C8-O9 -4°; C7-C8-C10-C11 -179° | 0.87 |
| 5 | C1-C2-C4-O5 32°; C2-C4-C6-C7 -172°; C4-C6-C7-C8 178°; C6-C7-C8-O9 -1°; C7-C8-C10-C11 -1° | 1.25 |